Calculated electron affinities of radicals (gas phase, 298.15 K, from a machine-learned potential, ±1.8 kJ/mol):

{"radical": "C#CCC([NH])CO", "anion": "C#CCC([NH-])CO", "electron_affinity_kj_per_mol": 158.6}
{"radical": "C#CCC(N)C[O]", "anion": "C#CCC(N)C[O-]", "electron_affinity_kj_per_mol": 213.1}
{"radical": "C=C[CH]C(=O)OC(=O)Cc1ccncc1", "anion": "C=C[CH-]C(=O)OC(=O)Cc1ccncc1", "electron_affinity_kj_per_mol": 249.6}
{"radical": "C=CCC(=O)OC(=O)[CH]c1ccncc1", "anion": "C=CCC(=O)OC(=O)[CH-]c1ccncc1", "electron_affinity_kj_per_mol": 282.3}
{"radical": "[C]#CCC(N)CO", "anion": "[C-]#CCC(N)CO", "electron_affinity_kj_per_mol": 321.2}